Bonds broken and formed (calculated, gas phase, 298.15 K, bond dissociation enthalpies in kJ/mol, from a machine-learned potential, ±2 kJ/mol)

CS(=O)CC(S)CC=O + [H][H] -> CS(=O)CCCC=O + S: ΔH -53.0 kJ/mol
  broken: C-S in CS(=O)CC(S)CC=O 297.7, H-H in [H][H] 435.4
  formed: C-H in CS(=O)CCCC=O 405.6, S-H in S 380.5

C#Cc1ccncc1C + Br -> Cc1cnccc1Br + C#C: ΔH 47.1 kJ/mol
  broken: C-C in C#Cc1ccncc1C 582.2, Br-H in Br 364.7
  formed: C-Br in Cc1cnccc1Br 342.6, C-H in C#C 557.2